# Reaction enthalpies from bond strengths (calculated, isolated molecules, 298.15 K, bond dissociation enthalpies in kJ/mol, ±2 kJ/mol)

COc1ncccc1O + Cl → COc1ncccc1Cl + O; broken C-O in COc1ncccc1O 477.3, Cl-H in Cl 431.1; formed C-Cl in COc1ncccc1Cl 403.8, O-H in O 496.4; ΔH 908.4 - 900.2 = 8.2 kJ/mol

CSc1cccnc1F + [H][H] → Fc1ncccc1S + C; broken S-C in CSc1cccnc1F 286.2, H-H in [H][H] 435.4; formed S-H in Fc1ncccc1S 345.4, C-H in C 438.0; ΔH 721.6 - 783.4 = -61.8 kJ/mol